Distorted molecules, calculated positions (pm) and forces (nN, ±0.014). Atoms in the order of the SMILES, hydrogens last

**CC[C@@H]1CCC=C[C@H]1OC(C)=O**

Energy above the relaxed shape: 997 zJ

atom  x (pm)  y (pm)  z (pm)  Fx (nN)  Fy (nN)  Fz (nN)
C1    -177.6  -244.5  -77.3   -1.042   -1.393   -5.903
C2    -90.3   -125.3  -110.7  -21.914  7.075    11.997
C3    -74.7   -33.2   39.8    8.507    -9.352   -11.504
C4    -192.4  12.0    102.3   -1.962   0.906    3.095
C5    -129.6  67.5    234.3   -10.663  -0.778   2.028
C6    -24.6   156.4   219.3   4.674    -0.418   -3.518
C7    46.9    149.9   106.9   8.496    9.605    4.032
C8    29.2    68.8    -8.1    -2.749   2.877    -1.972
O9    152.8   21.9    -60.8   0.475    -8.935   3.097
C10   240.5   79.5    -136.9  -14.437  18.319   1.944
C11   358.9   25.9    -170.1  6.673    -4.924   -6.209
O12   198.6   203.9   -160.9  4.978    -6.598   -0.932
H13   -111.7  -314.1  -35.2   0.256    -2.202   2.666
H14   -278.5  -222.9  -31.3   2.689    -0.323   -0.055
H15   -205.4  -300.2  -177.0  0.477    1.647    2.459
H16   -15.5   -122.1  -161.9  13.887   -0.895   -8.748
H17   -171.9  -50.9   -158.2  3.149    -1.953   0.389
H18   -13.9   -113.1  84.9    -0.790   0.726    1.842
H19   -271.2  -71.3   117.1   2.096    2.459    -0.137
H20   -231.2  96.6    44.4    -0.652   -0.320   0.281
H21   -121.0  -8.8    307.4   1.208    -1.722   0.855
H22   -210.2  127.0   282.6   -0.126   -0.262   -0.110
H23   6.7     215.4   299.9   0.475    1.456    1.343
H24   145.3   236.2   111.7   -4.565   -4.272   -1.089
H25   -14.0   130.4   -88.4   -0.063   -0.195   0.142
H26   338.1   -74.3   -212.3  0.771    0.194    0.735
H27   424.7   19.3    -88.8   1.330    -0.590   2.067
H28   412.2   80.7    -251.0  -1.179   -0.129   1.203

**COC(=O)c1ccc(OC)o1**

Energy above the relaxed shape: 25 zJ

atom  x (pm)  y (pm)  z (pm)  Fx (nN)  Fy (nN)  Fz (nN)
C1    -40.2   -303.0  254.1   0.022    -0.018   0.034
O2    -4.6    -197.7  164.2   0.017    -0.001   0.001
C3    -109.3  -129.8  115.7   0.022    0.015    -0.019
O4    -224.5  -153.2  143.4   -0.031   -0.002   0.006
C5    -69.4   -23.2   24.6    -0.026   0.025    -0.008
C6    -145.3  66.1    -44.0   0.053    -0.026   -0.002
C7    -55.2   148.0   -118.5  -0.086   0.020    -0.006
C8    68.8    100.1   -87.7   0.018    -0.023   0.027
O9    192.2   132.9   -124.0  -0.011   0.150    -0.223
C10   197.5   241.9   -215.3  -1.855   -1.002   -3.052
O11   63.9    -2.6    -2.1    -0.010   0.009    -0.012
H12   53.6    -347.9  284.6   -0.005   0.003    -0.012
H13   -103.4  -375.9  204.0   -0.006   -0.009   -0.010
H14   -93.4   -263.0  340.0   -0.011   0.003    0.007
H15   -252.6  71.4    -40.8   -0.009   0.003    0.004
H16   -78.9   229.4   -184.4  0.010    -0.010   0.010
H17   302.4   257.8   -237.1  -0.048   -0.061   -0.124
H18   138.2   215.0   -316.0  2.068    0.977    3.510
H19   154.7   331.4   -170.0  -0.112   -0.053   -0.131

**C=C[C@@H](S/C=C\C(=O)OC)c1ccccc1**

Energy above the relaxed shape: 64 zJ

atom  x (pm)  y (pm)  z (pm)  Fx (nN)  Fy (nN)  Fz (nN)
C1    -111.9  308.6   -92.4   -0.245   3.246    -1.846
C2    -94.8   213.4   -4.3    1.759    -0.386   3.626
C3    -105.8  69.6    -32.6   -2.401   -1.722   0.208
S4    50.3    -22.7   -12.5   -0.337   -0.014   0.397
C5    142.6   62.5    -129.6  1.483    -0.988   0.374
C6    270.3   34.4    -161.9  0.943    -0.106   -1.124
C7    348.4   -75.2   -101.0  -2.751   0.586    2.332
O8    303.9   -143.0  -8.3    1.059    0.519    -1.695
O9    470.8   -84.6   -149.8  0.777    -0.666   -0.106
C10   549.7   -189.9  -90.6   -1.249   -0.007   -0.055
C11   -209.8  2.6     61.4    -0.227   -0.103   -1.531
C12   -329.3  -50.5   7.2     2.092    1.092    0.682
C13   -421.8  -110.4  89.8    -0.029   -0.231   2.693
C14   -402.0  -122.4  229.2   3.865    1.926    -2.598
C15   -276.3  -72.1   277.6   -4.426   -1.483   3.087
C16   -187.1  -7.5    199.5   1.210    0.170    -2.970
H17   -98.4   415.0   -62.9   -0.284   -1.508   -0.574
H18   -138.7  288.4   -197.2  0.142    0.111    0.951
H19   -61.4   238.6   100.1   -0.768   -0.299   -1.737
H20   -141.9  56.3    -135.9  0.284    -0.088   0.445
H21   94.0    144.3   -177.2  -0.520   0.797    -0.496
H22   320.7   91.3    -240.5  -0.422   -0.186   0.551
H23   498.3   -286.1  -104.4  0.541    0.524    0.027
H24   563.5   -171.5  15.3    -0.075   0.041    0.175
H25   642.7   -183.4  -142.5  0.852    -0.367   -0.418
H26   -349.2  -42.4   -98.4   0.085    0.001    -0.254
H27   -511.9  -147.0  49.1    -1.394   -0.589   -0.787
H28   -475.3  -166.7  291.8   -0.500   -0.446   0.746
H29   -259.8  -76.3   385.8   0.157    -0.205   -0.661
H30   -92.6   25.9    237.3   0.380    0.383    0.562

**COC(=O)CC(=O)C(C)C**

Energy above the relaxed shape: 26 zJ

atom  x (pm)  y (pm)  z (pm)  Fx (nN)  Fy (nN)  Fz (nN)
C1    149.3   -252.4  155.1   -0.007   0.043    -0.011
O2    50.2    -149.4  166.1   0.068    -0.025   0.016
C3    -44.0   -152.4  70.7    -0.077   -0.037   0.113
O4    -46.9   -234.1  -17.7   -0.019   0.070    0.035
C5    -141.3  -39.0   88.6    -1.157   0.167    3.687
C6    -81.6   97.5    54.0    -0.106   -0.026   0.214
O7    -112.2  194.3   119.5   0.025    0.073    -0.028
C8    10.1    105.8   -66.4   -0.025   -0.015   -0.026
C9    -67.2   66.4    -192.7  0.014    0.008    -0.009
C10   71.6    244.1   -78.7   -0.016   -0.017   -0.035
H11   200.4   -245.4  59.4    0.010    0.004    -0.012
H12   218.2   -235.3  236.9   -0.012   -0.003   0.005
H13   102.8   -350.2  163.3   -0.006   -0.024   0.006
H14   -226.3  -57.3   23.1    -0.062   0.002    0.105
H15   -178.7  -33.5   202.0   1.342    -0.212   -4.115
H16   89.3    31.8    -51.1   0.017    -0.004   0.002
H17   -105.0  -35.5   -187.4  -0.008   -0.006   0.001
H18   -1.6    73.3    -279.3  -0.001   0.002    0.002
H19   -150.9  134.5   -208.6  -0.001   -0.003   0.009
H20   140.8   246.6   -162.8  -0.001   -0.005   -0.001
H21   -5.8    318.9   -95.2   -0.001   -0.009   0.003
H22   125.2   271.7   11.7    0.024    0.017    0.034